# Isomers, calculated (isolated molecules, 298.15 K)

## C11H12ClNO (±3 kJ/mol)

| isomer | ΔH relative to the lowest isomer listed (kJ/mol) |
| --- | --- |
| CC(=O)N/C=C\Cc1ccc(Cl)cc1 | 0 |
| Nc1ccc(/C=C/[C@@H](C=O)CCl)cc1 | 66 |
| OCC/C=C/C=N/c1ccc(Cl)cc1 | 110 |
| CN(/C=C/c1ccc(Cl)cc1)CC=O | 117 |
| C=CO[C@@H](/C=C\Cl)c1ccc(N)cc1 | 147 |
| COC/C=C/C=N/c1ccc(Cl)cc1 | 157 |

## C4H6ClNOS (±0.8 kJ/mol)

| isomer | ΔH relative to the lowest isomer listed (kJ/mol) |
| --- | --- |
| O=C1N[C@@H](CCl)[C@@H]1S | 0 |
| O=C1N[C@@H](CCl)[C@H]1S | 1 |

## C9H7F2N7O3S (±4 kJ/mol)

| isomer | ΔH relative to the lowest isomer listed (kJ/mol) |
| --- | --- |
| CN(c1nnon1)S(=O)(=O)c1cncc2n[nH]c(C(F)F)c12 | 0 |
| C#Cc1cc(N(N)C(F)F)nc(NS(=O)(=O)c2cnno2)n1 | 62 |

## C18H18 (±1.2 kJ/mol)

| isomer | ΔH relative to the lowest isomer listed (kJ/mol) |
| --- | --- |
| Cc1ccc(/C=C/C=C/c2ccc(C)cc2)cc1 | 0 |
| Cc1ccc(/C=C\C=C\c2ccc(C)cc2)cc1 | 9 |
| Cc1ccc(/C=C\C=C/c2ccc(C)cc2)cc1 | 18 |

## C4H8O3 (±0.7 kJ/mol)

| isomer | ΔH relative to the lowest isomer listed (kJ/mol) |
| --- | --- |
| OC[C@@H]1O[C@H]1CO | 0 |
| OC[C@@H]1O[C@@H]1CO | 13 |

## C12H20F2N2O2 (±1.2 kJ/mol)

| isomer | ΔH relative to the lowest isomer listed (kJ/mol) |
| --- | --- |
| O=C(O[C@@H]1CCCN(C(F)F)CC1)[C@H]1CCCN1 | 0 |
| O=C(O[C@@H]1CCCN(C(F)F)CC1)[C@@H]1CCCN1 | 1 |

## C13H16N2O3 (±1.2 kJ/mol)

| isomer | ΔH relative to the lowest isomer listed (kJ/mol) |
| --- | --- |
| C=C[C@@H](O/C=C\c1ccc([N+](=O)[O-])cc1)N(C)C | 0 |
| C=C[C@@H](O/C=C/c1ccc([N+](=O)[O-])cc1)N(C)C | 10 |

## C15H25BClFN2O4 (±1.4 kJ/mol)

| isomer | ΔH relative to the lowest isomer listed (kJ/mol) |
| --- | --- |
| CC[C@@]1(N(C)c2ccoc2)CC[C@@H](F)[C@H](Cl)[C@@H](NC)[C@]1(O)B(O)O | 0 |
| CC[C@@]1(N(C)c2ccoc2)CC[C@@H](F)[C@H](Cl)[C@H](NC)[C@]1(O)B(O)O | 8 |
| CC[C@@]1(N(C)c2ccoc2)CC[C@@H](F)[C@H](Cl)[C@@H](NC)[C@@]1(O)B(O)O | 10 |
| CC[C@@]1(N(C)c2ccoc2)CC[C@@H](F)[C@@H](Cl)[C@@H](NC)[C@]1(O)B(O)O | 17 |